# Electron affinities of radicals (computed, isolated molecules, 298.15 K, ±2 kJ/mol)

| radical | anion | electron affinity (kJ/mol) |
| --- | --- | --- |
| COC1CC([NH])CO1 | COC1CC([NH-])CO1 | 104.2 |
| COC(=O)[C]1CCOC1 | COC(=O)[C-]1CCOC1 | 155.2 |
| COC1C[C](C=O)CO1 | COC1C[C-](C=O)CO1 | 182.6 |